Conformers, calculated (isolated molecules, atoms numbered as in the SMILES, hydrogens last, ±0.004 eV)

C=Cn1nncc1/N=C/n1cnc(C(=O)OCC(C)(C)C)n1

conformer	shape	ΔE (eV)
1	C1-C2-N3-N4 -1°; C6-C7-N8-C9 14°; N8-C9-N10-C11 1°; N12-C13-C14-O15 179°; C13-C14-O16-C17 180°	0.000
2	C1-C2-N3-N4 -3°; C6-C7-N8-C9 23°; N8-C9-N10-C11 3°; N12-C13-C14-O15 178°; C13-C14-O16-C17 180°	0.000
3	C1-C2-N3-N4 -1°; C6-C7-N8-C9 15°; N8-C9-N10-C11 1°; N12-C13-C14-O15 1°; C13-C14-O16-C17 -178°	0.025
4	C1-C2-N3-N4 174°; C6-C7-N8-C9 -35°; N8-C9-N10-C11 -4°; N12-C13-C14-O15 -176°; C13-C14-O16-C17 180°	0.036
5	C1-C2-N3-N4 -173°; C6-C7-N8-C9 31°; N8-C9-N10-C11 2°; N12-C13-C14-O15 -7°; C13-C14-O16-C17 180°	0.042

C=Cn1nncc1/N=C\n1cnc(C(=O)OCC(C)(C)C)n1

conformer	shape	ΔE (eV)
1	C1-C2-N3-N4 -8°; C6-C7-N8-C9 92°; N8-C9-N10-C11 4°; N12-C13-C14-O15 177°; C13-C14-O16-C17 -180°	0.000
2	C1-C2-N3-N4 7°; C6-C7-N8-C9 -77°; N8-C9-N10-C11 -10°; N12-C13-C14-O15 2°; C13-C14-O16-C17 -179°	0.015
3	C1-C2-N3-N4 -163°; C6-C7-N8-C9 -102°; N8-C9-N10-C11 177°; N12-C13-C14-O15 -3°; C13-C14-O16-C17 -179°	0.021
4	C1-C2-N3-N4 7°; C6-C7-N8-C9 -93°; N8-C9-N10-C11 -3°; N12-C13-C14-O15 -169°; C13-C14-O16-C17 -177°	0.023
5	C1-C2-N3-N4 -170°; C6-C7-N8-C9 -82°; N8-C9-N10-C11 -8°; N12-C13-C14-O15 -2°; C13-C14-O16-C17 178°	0.038